Calculated positions (Å) and forces (kJ/mol/Å, ±0.9), distorted molecules. Atoms in the order of the SMILES, hydrogens last

CC(=O)CCOC(=O)OCOC(F)(F)F

Energy above the relaxed shape: 117.8 kJ/mol

C1: at (2.703, 1.352, -3.051); force (2.1, 3.2, -1.4)
C2: at (2.375, 0.212, -2.130); force (-3.8, -3.3, 5.5)
O3: at (3.108, -0.128, -1.230); force (1.3, 0.2, -1.6)
C4: at (1.065, -0.513, -2.396); force (1.5, -4.9, -2.3)
C5: at (0.566, -1.264, -1.191); force (-7.8, 17.5, 18.1)
O6: at (0.127, -0.264, -0.253); force (27.8, 85.6, -98.5)
C7: at (-0.259, -0.748, 0.917); force (46.8, 1638.2, -469.6)
O8: at (-0.287, -1.761, 1.206); force (-52.2, -1851.4, 528.4)
O9: at (-0.610, 0.301, 1.693); force (-24.3, 116.3, 45.2)
C10: at (-1.129, -0.056, 2.948); force (18.5, 12.1, -25.3)
O11: at (-2.493, -0.422, 2.855); force (-11.1, -0.8, 2.3)
C12: at (-3.379, 0.592, 2.895); force (7.5, -2.8, -4.0)
F13: at (-4.588, 0.076, 2.806); force (-4.6, -1.3, -0.6)
F14: at (-3.213, 1.464, 1.902); force (-1.5, 0.0, 0.4)
F15: at (-3.297, 1.285, 4.034); force (0.1, 1.1, 3.4)
H16: at (3.724, 1.684, -2.888); force (-1.4, -0.6, -0.3)
H17: at (2.015, 2.175, -2.851); force (0.3, -0.8, -0.1)
H18: at (2.560, 1.059, -4.091); force (0.0, -0.2, 0.2)
H19: at (1.248, -1.219, -3.211); force (0.9, 1.1, -1.0)
H20: at (0.313, 0.191, -2.753); force (-0.4, -0.7, 1.7)
H21: at (-0.274, -1.911, -1.433); force (-0.6, -2.5, -4.1)
H22: at (1.359, -1.854, -0.737); force (2.7, -1.6, -2.4)
H23: at (-0.624, -0.931, 3.338); force (-1.8, 0.0, 4.9)
H24: at (-1.005, 0.816, 3.582); force (-0.1, -4.3, 1.0)

Bond to hydrogen, length, relaxed length, force on H away from its neighbour:
C1–H16 1.086 1.086 -1.5
C1–H17 1.091 1.091 -0.8
C1–H18 1.090 1.090 -0.1
C4–H19 1.094 1.094 0.2
C4–H20 1.090 1.090 -0.7
C5–H21 1.088 1.088 2.9
C5–H22 1.088 1.088 1.8
C10–H23 1.083 1.083 0.9
C10–H24 1.085 1.085 -2.9

C=C[C@H](N/C=C/P(C)C)[C@H]1CO1

Energy above the relaxed shape: 978.4 kJ/mol

C1: at (1.125, -0.760, 2.267); force (-434.3, -583.4, 1302.9)
C2: at (1.609, -0.488, 1.241); force (679.3, 467.9, -1622.5)
C3: at (1.394, 0.970, 0.524); force (-406.7, -62.5, 282.0)
N4: at (1.170, 0.908, -0.846); force (-349.6, -451.0, -16.2)
C5: at (-0.159, 0.364, -1.317); force (2134.4, 1449.8, -1657.8)
C6: at (-0.883, -0.170, -0.713); force (-2159.0, -1590.8, 1671.5)
P7: at (-2.380, -0.836, -1.636); force (-128.1, 278.0, -25.5)
C8: at (-3.852, -0.024, -0.490); force (376.2, -1642.9, 250.7)
C9: at (-2.600, -2.511, -1.169); force (1081.7, 24.3, 436.1)
C10: at (2.517, 1.836, 0.829); force (-135.6, 7.6, -29.7)
C11: at (3.645, 1.595, 0.105); force (138.6, 43.2, -588.3)
O12: at (2.780, 2.939, -0.044); force (87.0, -190.6, 34.7)
H13: at (0.475, -0.222, 2.919); force (-29.4, 84.6, -8.6)
H14: at (1.415, -1.729, 2.744); force (-48.5, 56.6, -39.3)
H15: at (2.294, -1.184, 0.412); force (-180.1, 171.5, 279.5)
H16: at (0.413, 1.490, 1.059); force (189.0, -130.6, -76.1)
H17: at (1.513, 1.620, -1.343); force (124.7, 321.5, -214.0)
H18: at (-0.294, 0.422, -2.519); force (63.7, 31.9, 267.7)
H19: at (-1.098, -0.552, 0.374); force (140.9, 136.0, -173.6)
H20: at (-4.701, -0.623, -0.634); force (-135.2, -11.8, -63.7)
H21: at (-3.836, 0.830, -0.591); force (-28.8, 1460.0, -166.7)
H22: at (-3.459, -0.405, 0.514); force (-55.8, 102.7, -87.9)
H23: at (-1.730, -3.212, -1.623); force (-166.8, 171.1, 60.5)
H24: at (-3.371, -2.889, -1.470); force (-856.1, -378.1, -322.6)
H25: at (-2.450, -2.757, -0.071); force (-48.2, 50.8, -88.0)
H26: at (2.722, 2.024, 1.806); force (-11.4, 67.2, 281.9)
H27: at (3.691, 1.062, -0.906); force (-73.2, 47.0, 165.4)
H28: at (4.603, 1.829, 0.348); force (231.5, 69.9, 147.7)

Bond to hydrogen, length, relaxed length, force on H away from its neighbour:
C1–H13 1.066 1.082 55.3
C1–H14 1.118 1.080 -78.4
C2–H15 1.281 1.083 -370.4
C3–H16 1.232 1.099 -238.6
N4–H17 0.934 1.009 404.9
C5–H18 1.211 1.085 -271.3
C6–H19 1.172 1.086 -231.2
C8–H20 1.049 1.091 124.9
C8–H21 0.860 1.089 1468.7
C8–H22 1.144 1.092 -130.6
C9–H23 1.206 1.088 -242.6
C9–H24 0.910 1.091 989.2
C9–H25 1.135 1.091 -102.5
C10–H26 1.016 1.083 281.3
C11–H27 1.144 1.083 -171.0
C11–H28 1.016 1.080 269.8

C=CC[C@H]1C[C@H]1/C=C\c1ccc(Cl)cc1

Energy above the relaxed shape: 578.1 kJ/mol

C1: at (3.068, 0.204, 2.332); force (79.9, 424.6, -362.6)
C2: at (2.454, 0.377, 1.044); force (343.0, -163.8, 700.5)
C3: at (2.424, 1.558, 0.276); force (498.6, 95.4, 85.8)
C4: at (1.170, 2.081, 0.272); force (-777.5, 342.2, -434.0)
C5: at (0.629, 2.876, -1.096); force (379.6, -304.0, 80.4)
C6: at (0.170, 1.542, -0.936); force (-575.0, -56.7, 632.6)
C7: at (0.392, 0.359, -1.605); force (424.6, 50.5, -368.5)
C8: at (-0.122, -0.836, -1.577); force (-100.8, -363.2, -206.8)
C9: at (-1.285, -1.316, -0.826); force (78.9, 8.3, -79.7)
C10: at (-1.304, -0.967, 0.445); force (-351.1, -73.8, 403.6)
C11: at (-2.398, -1.398, 1.342); force (185.2, -189.1, -1015.1)
C12: at (-3.256, -2.322, 0.877); force (-83.7, -46.5, -447.6)
Cl13: at (-4.619, -2.749, 1.775); force (-74.8, -64.2, 72.9)
C14: at (-3.230, -2.765, -0.623); force (238.9, 452.8, 824.6)
C15: at (-2.290, -2.204, -1.303); force (365.2, 2.7, -416.2)
H16: at (3.211, -0.718, 2.816); force (-34.8, -95.4, 47.7)
H17: at (3.758, 1.109, 2.694); force (-160.3, -198.7, -52.9)
H18: at (1.961, -0.474, 0.827); force (-186.1, -244.6, -159.8)
H19: at (3.135, 2.276, 0.751); force (-11.7, -31.4, -37.3)
H20: at (2.813, 1.339, -0.688); force (18.5, 2.3, -107.4)
H21: at (0.583, 2.483, 1.092); force (57.7, -58.0, 26.9)
H22: at (-0.025, 3.632, -1.083); force (-188.4, 269.6, 20.2)
H23: at (1.415, 2.820, -1.819); force (45.7, 94.9, -53.5)
H24: at (-1.026, 1.330, -0.396); force (315.3, 128.6, -138.6)
H25: at (1.233, 0.475, -2.386); force (-98.1, -38.4, 103.2)
H26: at (0.304, -1.586, -2.325); force (-58.4, 103.5, 100.1)
H27: at (-0.610, -0.438, 0.993); force (182.9, 127.8, 26.9)
H28: at (-2.439, -1.317, 2.248); force (6.8, 199.6, 949.7)
H29: at (-3.907, -3.348, -0.927); force (-476.5, -446.4, -234.2)
H30: at (-2.079, -2.631, -2.310); force (-43.8, 71.6, 39.0)

Bond to hydrogen, length, relaxed length, force on H away from its neighbour:
C1–H16 1.051 1.080 100.9
C1–H17 1.194 1.083 -259.2
C2–H18 1.007 1.085 332.2
C3–H19 1.117 1.091 -43.5
C3–H20 1.062 1.094 103.8
C4–H21 1.086 1.083 -32.4
C5–H22 1.000 1.079 327.4
C5–H23 1.069 1.081 64.8
C6–H24 1.329 1.081 -360.5
C7–H25 1.154 1.084 -145.3
C8–H26 1.142 1.084 -155.4
C10–H27 1.030 1.080 203.1
C11–H28 0.911 1.080 962.4
C14–H29 0.944 1.080 693.0
C15–H30 1.114 1.083 -71.0